Geometry and vibrations, computed (isolated molecules, Å, at the energy minimum)

C=C(C)/C=C(/C)C(=O)O, C7H10O2:

19
C7H10O2
C -0.0515 -0.4041 0.8211
C -0.5859 1.2825 2.4383
H 0.2667 -0.2357 -3.4110
C 0.3135 -0.9854 -0.3344
O -0.0405 -0.7345 -2.6433
H -0.8362 2.2865 2.7498
H -0.5160 0.5236 3.2056
C -0.3631 0.9889 1.1466
C 0.6349 -0.2395 -1.5812
H -1.1230 1.7071 -0.7285
H 1.4730 -2.7423 -0.7784
O 1.4376 0.6510 -1.6937
H 0.4792 2.3018 -0.3342
C -0.4884 2.0478 0.0910
H -0.2302 -2.8792 -1.1837
H -0.1828 -1.0828 1.6580
C 0.4671 -2.4770 -0.4503
H 0.2809 -2.9512 0.5102
H -0.9353 2.9426 0.5181

Harmonic vibrations (cm^-1): 26, 62, 150, 169, 199, 248, 266, 277, 317, 408, 503, 523, 569, 617, 622, 717, 770, 800, 864, 909, 926, 995, 1043, 1063, 1068, 1074, 1145, 1195, 1330, 1350, 1400, 1417, 1422, 1455, 1486, 1492, 1502, 1510, 1654, 1694, 1800, 3039, 3043, 3106, 3116, 3136, 3140, 3144, 3147, 3238, 3768
Zero-point energy: 4.272 eV
Entropy at 298.15 K (vibrations below 60 cm^-1 counted as 60): 407.2 J/(mol K)
Rotational constants (GHz): 2.521, 1.186, 0.896

C=C(C)/C=C(\C)C(=O)O, C7H10O2:

19
C7H10O2
C -0.7125 0.5857 0.6088
C 0.9917 -0.6058 -0.8210
C -2.1058 1.0842 0.7211
H 2.1361 1.0104 -0.0780
H 0.4957 1.8542 1.8451
O -2.5471 1.6321 1.7023
H 1.9859 -2.2642 -1.7591
H -3.7321 1.2443 -0.1603
O -2.8664 0.8788 -0.3773
C -0.3309 -0.0437 -0.5178
H -1.0852 -0.1921 -1.2812
H -0.4585 0.6762 2.7188
H 0.4924 -2.6917 -0.9118
H 0.4104 -1.8643 -2.4563
C 2.1328 0.0364 -0.5443
H 3.0879 -0.3950 -0.8106
C 0.1347 0.8254 1.8199
C 0.9768 -1.9322 -1.5264
H 0.9942 0.1612 1.8282

Harmonic vibrations (cm^-1): 48, 65, 125, 153, 181, 198, 283, 337, 344, 399, 492, 513, 521, 585, 650, 704, 770, 816, 886, 926, 936, 980, 1028, 1036, 1067, 1074, 1133, 1215, 1290, 1381, 1401, 1415, 1439, 1450, 1488, 1489, 1498, 1504, 1679, 1688, 1784, 3034, 3048, 3097, 3116, 3133, 3151, 3154, 3172, 3244, 3787
Zero-point energy: 4.272 eV
Entropy at 298.15 K (vibrations below 60 cm^-1 counted as 60): 410.6 J/(mol K)
Rotational constants (GHz): 3.105, 0.939, 0.767

C=C(C)/C=C(/C)OC(C)=O, C8H12O2:

22
C8H12O2
C -0.9695 -1.1509 -1.2225
C 0.8512 0.5246 -0.6598
O -0.2790 2.1036 1.1586
H -2.3660 -2.4635 -2.1159
H 1.6326 2.5014 -0.5730
O 0.8728 0.2186 0.7074
C 0.4133 0.6657 2.9629
H 0.1677 0.1212 -2.5433
C -1.3218 -1.5421 0.1845
H -1.3625 -1.4372 -3.2814
H 1.4509 0.4336 3.1893
H 2.8529 1.2374 -0.7503
H -0.1680 -0.2449 3.1017
H 0.0424 1.4427 3.6211
H -0.4578 -1.9406 0.7131
H -1.6829 -0.6804 0.7475
C 0.0478 -0.1370 -1.4984
H 1.8456 1.6945 -2.1338
H -2.1064 -2.2957 0.1738
C 1.8545 1.5509 -1.0568
C -1.6002 -1.7156 -2.2642
C 0.2825 1.1138 1.5395

Harmonic vibrations (cm^-1): 46, 54, 69, 96, 162, 185, 209, 215, 276, 302, 361, 400, 464, 478, 544, 582, 623, 668, 719, 823, 865, 894, 909, 959, 994, 1035, 1043, 1067, 1069, 1072, 1075, 1192, 1257, 1337, 1360, 1409, 1415, 1418, 1450, 1480, 1482, 1487, 1490, 1501, 1509, 1661, 1731, 1813, 3040, 3042, 3064, 3110, 3111, 3131, 3140, 3146, 3148, 3170, 3183, 3239
Zero-point energy: 5.007 eV
Entropy at 298.15 K (vibrations below 60 cm^-1 counted as 60): 444.6 J/(mol K)
Rotational constants (GHz): 1.944, 0.957, 0.730

C=C(C)/C=C(\C)OC(C)=O, C8H12O2:

22
C8H12O2
H -0.5975 -1.9984 -0.8293
H 0.1413 -2.2714 3.5414
C 0.0017 1.9125 -1.7114
C -1.5264 -1.6316 1.6375
H -1.3080 -0.7192 -1.8280
H -2.1960 -1.2832 0.8646
H 1.6011 3.3247 -1.7517
C 0.2282 -0.0679 0.8957
H -1.8863 -2.3994 2.3084
H 0.3354 -1.2711 -2.1532
H 1.5357 -1.9687 2.4924
O 0.8051 1.0222 -1.0785
C -0.3005 -1.1158 1.7816
H 1.3083 2.4976 -3.2742
H 0.1783 3.7592 -2.7401
O -1.1973 1.8503 -1.7027
C 0.8227 2.9520 -2.4122
C -0.3901 -1.0757 -1.3633
C 0.6170 -1.5388 2.8933
H 0.7595 0.7513 1.3679
H 0.9048 -0.6771 3.4979
C 0.1629 -0.0516 -0.4362

Harmonic vibrations (cm^-1): 42, 56, 58, 89, 107, 178, 190, 206, 242, 294, 364, 412, 452, 487, 509, 566, 607, 684, 719, 840, 862, 902, 923, 947, 998, 1027, 1034, 1053, 1070, 1072, 1074, 1177, 1265, 1286, 1372, 1409, 1414, 1425, 1447, 1481, 1484, 1488, 1488, 1499, 1503, 1687, 1731, 1812, 3032, 3046, 3066, 3093, 3116, 3130, 3143, 3147, 3152, 3155, 3183, 3240
Zero-point energy: 4.993 eV
Entropy at 298.15 K (vibrations below 60 cm^-1 counted as 60): 452.9 J/(mol K)
Rotational constants (GHz): 2.991, 0.650, 0.606